Calculated conformers of C#C[C@@H]1C[C@@H]2CCCC[C@@H](C(F)F)[C@@H]2C1 (gas phase, atoms numbered as in the SMILES, hydrogens last, machine-learned potential, ±0.1 kcal/mol)

conformer,shape,relative energy (kcal/mol)
1,C9-C10-C11-F12 59°,0.00
2,C9-C10-C11-F12 -168°,1.12
3,C9-C10-C11-F12 -61°,1.65
4,C9-C10-C11-F12 -162°,2.94
5,C9-C10-C11-F12 69°,4.50